Distorted molecules: computed positions (Å) and forces (meV/Å, ±9); atoms in the order of the SMILES, hydrogens last

**COC/C=C\OCSC**

Energy above the relaxed shape: 1073 meV

Positions:
C1 2.633 -1.561 0.809
O2 3.189 -0.538 0.096
C3 2.212 0.200 -0.561
C4 1.346 1.066 0.503
C5 0.056 0.863 0.714
O6 -0.671 -0.264 0.120
C7 -1.977 -0.390 0.615
S8 -3.098 0.895 0.120
C9 -3.041 0.859 -1.657
H10 3.453 -2.230 1.301
H11 2.118 -2.337 0.220
H12 1.944 -1.280 1.643
H13 2.621 0.886 -1.184
H14 1.509 -0.425 -1.108
H15 1.810 1.803 1.011
H16 -0.503 1.325 1.530
H17 -2.347 -1.359 0.145
H18 -2.065 -0.392 1.654
H19 -3.470 -0.021 -2.016
H20 -1.995 1.029 -1.928
H21 -3.618 1.692 -1.991

Forces:
C1 613 -3345 2406
O2 600 454 -465
C3 -3222 75 3253
C4 -467 -3454 -3351
C5 -1398 -2245 252
O6 1659 2087 945
C7 -559 -1442 -3155
S8 -754 919 765
C9 1385 934 740
H10 -973 1637 -750
H11 -232 620 -413
H12 449 247 -703
H13 1703 1771 -1912
H14 23 -199 -39
H15 1488 2238 1533
H16 56 189 -496
H17 503 1024 916
H18 140 -270 1819
H19 -347 -1451 -781
H20 -299 -348 -383
H21 -370 562 -180

**O=C1C[C@@H](c2ccco2)C(=O)N1**

Energy above the relaxed shape: 6617 meV

Positions:
O1 3.494 -1.245 -1.173
C2 2.300 -1.209 -0.727
C3 1.648 -0.502 0.403
C4 0.161 -0.923 0.273
C5 -0.646 0.408 0.595
C6 -1.753 0.776 1.214
C7 -2.072 2.054 0.990
C8 -1.449 2.486 -0.238
O9 -0.495 1.454 -0.482
C10 -0.054 -1.561 -0.904
O11 -1.128 -1.865 -1.484
N12 1.229 -1.718 -1.475
H13 2.237 -0.845 1.302
H14 1.767 0.428 0.302
H15 -0.257 -1.547 1.102
H16 -2.227 0.075 2.117
H17 -3.012 2.655 1.229
H18 -1.317 3.192 -0.549
H19 1.330 -2.117 -2.347

Forces:
O1 -4108 106 2248
C2 2827 -150 -3952
C3 485 -8454 2127
C4 -955 5041 8129
C5 1196 317 -5811
C6 -1456 -5127 6237
C7 -3289 5975 -4451
C8 -2806 -28013 14806
O9 -169 -84 1316
C10 -2125 -2312 -7495
O11 3013 551 1853
N12 -669 334 2023
H13 -1144 439 -460
H14 833 7344 -783
H15 831 85 -408
H16 1249 2051 -2570
H17 1519 -1224 525
H18 4346 24165 -11322
H19 422 -1042 -2011

**COC(=O)[C@@H]1CCC=C[C@H]1CC#N**

Energy above the relaxed shape: 583 meV

Positions:
C1 0.855 2.715 -2.520
O2 0.390 2.098 -1.313
C3 0.517 0.764 -1.282
O4 0.976 0.122 -2.196
C5 -0.080 0.255 0.059
C6 0.985 0.620 1.165
C7 0.420 0.192 2.512
C8 -0.061 -1.228 2.479
C9 -0.263 -1.903 1.347
C10 -0.082 -1.318 -0.027
C11 -1.220 -1.769 -0.958
C12 -2.523 -1.269 -0.516
N13 -3.536 -0.846 -0.153
H14 1.906 2.490 -2.677
H15 0.282 2.355 -3.370
H16 0.705 3.778 -2.379
H17 -0.943 0.640 0.240
H18 1.955 0.142 1.004
H19 1.138 1.698 1.138
H20 1.181 0.304 3.286
H21 -0.406 0.849 2.799
H22 -0.248 -1.719 3.426
H23 -0.595 -2.933 1.394
H24 0.834 -1.712 -0.475
H25 -1.033 -1.416 -1.971
H26 -1.264 -2.857 -0.990

Forces:
C1 29 40 20
O2 160 132 -148
C3 -1211 260 500
O4 60 -63 416
C5 8553 -4020 -1993
C6 -1154 382 -118
C7 82 8 82
C8 7 -5 23
C9 6 -25 -16
C10 -971 853 269
C11 -10 -174 -6
C12 22 -46 -22
N13 -17 18 10
H14 11 8 -11
H15 -5 -12 -4
H16 2 14 -8
H17 -5401 2414 1168
H18 -239 -129 -321
H19 75 22 94
H20 2 -14 42
H21 10 6 6
H22 3 5 -2
H23 -5 -54 22
H24 22 415 14
H25 5 5 10
H26 -35 -38 -31